**Calculated geometry and vibrations (gas phase, Å, at the energy minimum)**

CN(C)C/C=C\c1cccc(C#N)c1, C12H14N2

Harmonic vibrations (cm^-1): 39, 56, 66, 110, 122, 153, 196, 231, 262, 276, 309, 382, 397, 404, 423, 445, 462, 480, 538, 560, 623, 678, 708, 725, 760, 823, 878, 929, 940, 964, 990, 1001, 1005, 1014, 1056, 1066, 1081, 1112, 1123, 1174, 1183, 1191, 1216, 1248, 1264, 1303, 1314, 1322, 1355, 1390, 1442, 1448, 1459, 1471, 1492, 1499, 1506, 1512, 1518, 1520, 1622, 1649, 1689, 2279, 2933, 2938, 2947, 3062, 3075, 3083, 3124, 3130, 3146, 3169, 3170, 3179, 3200, 3214
Zero-point energy: 6.374 eV
Entropy at 298.15 K (vibrations below 60 cm^-1 counted as 60): 481.3 J/(mol K)
Rotational constants (GHz): 0.938, 0.498, 0.344

28
CN(C)C/C=C\c1cccc(C#N)c1
C 1.68 -0.79 -2.81
H -1.84 2.98 -1.65
C 1.60 -1.71 1.78
H -1.71 -1.73 2.23
C 0.73 0.24 -2.49
C -1.24 0.71 1.48
N 2.45 -1.61 -3.06
N 0.22 -1.28 1.56
H 0.86 0.64 1.16
C -0.68 -2.02 2.43
C -0.90 1.17 -0.97
H 0.17 -0.67 -0.63
H -0.58 3.09 -3.76
H 1.67 -2.78 1.59
H 2.26 -1.20 1.08
C 0.02 0.17 -1.29
C -1.65 1.16 0.29
H 0.37 0.40 2.84
C 0.53 1.30 -3.39
H 1.94 -1.51 2.80
C 0.12 0.15 1.79
H -2.64 1.61 0.23
H -1.93 0.80 2.31
H -0.58 -3.09 2.23
C -1.11 2.21 -1.88
C -0.40 2.28 -3.08
H 1.09 1.33 -4.31
H -0.46 -1.85 3.50

O=C(O)CC/C(O)=C/C(F)(F)F, C6H7F3O3

Harmonic vibrations (cm^-1): 16, 30, 50, 58, 114, 178, 253, 262, 341, 353, 408, 472, 509, 531, 551, 554, 595, 627, 663, 688, 719, 788, 825, 862, 894, 980, 992, 1067, 1120, 1162, 1179, 1187, 1219, 1253, 1289, 1322, 1360, 1404, 1425, 1448, 1472, 1481, 1746, 1817, 3062, 3074, 3120, 3142, 3232, 3769, 3812
Zero-point energy: 3.687 eV
Entropy at 298.15 K (vibrations below 60 cm^-1 counted as 60): 456.4 J/(mol K)
Rotational constants (GHz): 1.585, 0.484, 0.436

19
O=C(O)CC/C(O)=C/C(F)(F)F
O -1.39 1.46 -1.33
C -0.57 -2.75 0.18
F -1.91 -2.79 0.19
H -0.39 -1.31 -1.43
H 0.89 -1.44 1.88
C 0.55 1.89 0.04
H -2.45 2.96 0.01
H 1.07 2.78 -0.30
H 0.60 1.91 1.13
H 2.28 0.71 -0.39
C -0.88 2.02 -0.39
O -1.56 2.90 0.37
H 0.99 0.56 -1.59
C 0.74 -0.60 0.17
F -0.18 -2.94 1.46
C -0.06 -1.50 -0.42
F -0.17 -3.84 -0.50
C 1.21 0.64 -0.53
O 1.22 -0.65 1.44